Conformers of CSC[C@H](O)Cc1ccccc1, computed (isolated molecules, atoms numbered as in the SMILES, hydrogens last, from a machine-learned potential, ±0.004 eV)

| conformer | shape | ΔE (eV) |
| --- | --- | --- |
| 1 | C1-S2-C3-C4 -75°; S2-C3-C4-O5 -58°; C3-C4-O5-H19 47°; C3-C4-C6-C7 -67°; C4-C6-C7-C8 -73° | 0.000 |
| 2 | C1-S2-C3-C4 -69°; S2-C3-C4-O5 -54°; C3-C4-O5-H19 41°; C3-C4-C6-C7 54°; C4-C6-C7-C8 -105° | 0.024 |
| 3 | C1-S2-C3-C4 -72°; S2-C3-C4-O5 -56°; C3-C4-O5-H19 47°; C3-C4-C6-C7 -171°; C4-C6-C7-C8 100° | 0.034 |
| 4 | C1-S2-C3-C4 77°; S2-C3-C4-O5 -169°; C3-C4-O5-H19 -175°; C3-C4-C6-C7 -179°; C4-C6-C7-C8 81° | 0.053 |
| 5 | C1-S2-C3-C4 69°; S2-C3-C4-O5 -174°; C3-C4-O5-H19 -70°; C3-C4-C6-C7 62°; C4-C6-C7-C8 -93° | 0.055 |